**Bond dissociation enthalpies, calculated (gas phase, 298.15 K, ±3 kJ/mol)**

c1ccc(CC2CC(C3CC3)CO2)cc1

| bond | radicals formed | bond dissociation enthalpy (kJ/mol) |
| --- | --- | --- |
| C-H | [c]1ccc(CC2CC(C3CC3)CO2)cc1 + [H] | 472 |
| C-H | [c]1cccc(CC2CC(C3CC3)CO2)c1 + [H] | 470 |
| C-H | [c]1ccccc1CC1CC(C2CC2)CO1 + [H] | 470 |
| C-H | [CH]1CC1C1COC(Cc2ccccc2)C1 + [H] | 456 |
| C-H | c1ccc(CC2CC([C]3CC3)CO2)cc1 + [H] | 447 |
| C-C | [c]1ccccc1 + [CH2]C1CC(C2CC2)CO1 | 440 |
| C-H | [CH]1C(Cc2ccccc2)OCC1C1CC1 + [H] | 411 |
| C-C | [CH]1COC(Cc2ccccc2)C1 + [CH]1CC1 | 409 |
| C-H | c1ccc(CC2C[C](C3CC3)CO2)cc1 + [H] | 401 |
| C-H | [CH]1OC(Cc2ccccc2)CC1C1CC1 + [H] | 393 |
| C-H | c1ccc(C[C]2CC(C3CC3)CO2)cc1 + [H] | 386 |
| C-H | [CH](c1ccccc1)C1CC(C2CC2)CO1 + [H] | 384 |
| C-C | [CH2]c1ccccc1 + [CH]1CC(C2CC2)CO1 | 315 |

c1ccc(CC2CC(c3ccccc3)CO2)cc1

| bond | radicals formed | bond dissociation enthalpy (kJ/mol) |
| --- | --- | --- |
| C-H | [c]1ccc(C2COC(Cc3ccccc3)C2)cc1 + [H] | 472 |
| C-H | [c]1ccc(CC2CC(c3ccccc3)CO2)cc1 + [H] | 472 |
| C-H | [c]1cccc(C2COC(Cc3ccccc3)C2)c1 + [H] | 471 |
| C-H | [c]1cccc(CC2CC(c3ccccc3)CO2)c1 + [H] | 470 |
| C-H | [c]1ccccc1CC1CC(c2ccccc2)CO1 + [H] | 470 |
| C-H | [c]1ccccc1C1COC(Cc2ccccc2)C1 + [H] | 468 |
| C-C | [c]1ccccc1 + [CH2]C1CC(c2ccccc2)CO1 | 441 |
| C-C | [CH]1COC(Cc2ccccc2)C1 + [c]1ccccc1 | 425 |
| C-H | [CH]1C(Cc2ccccc2)OCC1c1ccccc1 + [H] | 410 |
| C-H | [CH]1OC(Cc2ccccc2)CC1c1ccccc1 + [H] | 392 |
| C-H | c1ccc(C[C]2CC(c3ccccc3)CO2)cc1 + [H] | 390 |
| C-H | [CH](c1ccccc1)C1CC(c2ccccc2)CO1 + [H] | 379 |
| C-H | c1ccc(CC2C[C](c3ccccc3)CO2)cc1 + [H] | 360 |
| C-C | [CH2]c1ccccc1 + [CH]1CC(c2ccccc2)CO1 | 316 |

c1ccc(CC2CCOC2)cc1

| bond | radicals formed | bond dissociation enthalpy (kJ/mol) |
| --- | --- | --- |
| C-H | [c]1ccc(CC2CCOC2)cc1 + [H] | 472 |
| C-H | [c]1cccc(CC2CCOC2)c1 + [H] | 470 |
| C-H | [c]1ccccc1CC1CCOC1 + [H] | 470 |
| C-C | [c]1ccccc1 + [CH2]C1CCOC1 | 430 |
| C-H | [CH]1COCC1Cc1ccccc1 + [H] | 410 |
| C-H | c1ccc(C[C]2CCOC2)cc1 + [H] | 406 |
| C-H | [CH]1CC(Cc2ccccc2)CO1 + [H] | 390 |
| C-H | [CH]1OCCC1Cc1ccccc1 + [H] | 390 |
| C-H | [CH](c1ccccc1)C1CCOC1 + [H] | 372 |
| C-C | [CH2]c1ccccc1 + [CH]1CCOC1 | 316 |